Computed forces (±9 meV/Å), one bond to hydrogen stretched or pressed. Atoms in the order of the SMILES, hydrogens last

| molecule | bond | relaxed length (Å) | length (Å) | force on H, away from its neighbour (meV/Å) | energy above the relaxed shape (meV) |
| --- | --- | --- | --- | --- | --- |
| O=C1NC(=O)[C@H](c2ccncc2)[C@H]1Cl | N3–H15 | 1.008 | 1.310 | -5657 | 1159 |